Enthalpies of isomers, calculated (gas phase, 298.15 K, from a machine-learned potential, ±1.2 kJ/mol)

**C10H13F4N3O2**

| isomer | relative enthalpy (kJ/mol) |
| --- | --- |
| C#C[C@@]1(O)CCN[C@@H]2N[C@@](CN)(OC(F)(F)F)[C@@]21F | 0.0 |
| C#C[C@@]1(O)CCN[C@@H]2N[C@@](CN)(OC(F)(F)F)[C@]21F | 25.2 |
| C#C[C@@]1(O)CCN[C@H]2N[C@@](CN)(OC(F)(F)F)[C@@]21F | 34.7 |
| C#C[C@@]1(O)CCN[C@@H]2N[C@](CN)(OC(F)(F)F)[C@]21F | 48.5 |

**C9H10N2O4**

| isomer | relative enthalpy (kJ/mol) |
| --- | --- |
| CC(=O)N/C=N\OC(=O)Cc1ccco1 | 0.0 |
| CC(=O)N/C=N/OC(=O)Cc1ccco1 | 13.9 |

**C11H14FN5O3**

| isomer | relative enthalpy (kJ/mol) |
| --- | --- |
| C/C(=N/Cc1[nH]nc(F)c1[N+](=O)[O-])[C@@H]1O[C@H]2NCC[C@H]21 | 0.0 |
| C/C(=N\Cc1[nH]nc(F)c1[N+](=O)[O-])[C@@H]1O[C@@H]2NCC[C@@H]21 | 5.1 |
| C/C(=N/Cc1[nH]nc(F)c1[N+](=O)[O-])[C@@H]1O[C@@H]2NCC[C@@H]21 | 11.9 |
| C/C(=N\Cc1[nH]nc(F)c1[N+](=O)[O-])[C@@H]1O[C@@H]2NCC[C@H]21 | 159.0 |